**Calculated reaction thermochemistry (isolated molecules, 298.15 K, ±0.8 kcal/mol)**

reaction: ΔH (kcal/mol)
CS(=O)(=O)CNC(=O)CC(=O)O + methylamine, CN = CNC(=O)CC(=O)NCS(C)(=O)=O + water, O: -9.7
CS(=O)(=O)CNC(=O)CC(=O)O + chlorine, ClCl = CS(=O)(=O)CNC(=O)C(Cl)C(=O)O + hydrogen chloride, Cl: -21.9
CON(SC)C(=O)O + methylamine, CN = CNC(=O)N(OC)SC + water, O: -9.5
CON(SC)C(=O)O + water, O = CONSC + O=C(O)O: 0.3
CC(C)(C)N1CCN(c2ccccc2)CC1 + methane, C = ethane, CC + CC(C)N1CCN(c2ccccc2)CC1: 9.9
CC(C)(C)N1CCN(c2ccccc2)CC1 + chlorine, ClCl = CC(C)(CCl)N1CCN(c2ccccc2)CC1 + hydrogen chloride, Cl: -27.9
CC(Br)c1ccc(C#N)cc1 + nitric acid, O[N+](=O)[O-] = CC(Br)c1ccc(C#N)c([N+](=O)[O-])c1 + water, O: -23.2
CC(Br)c1ccc(C#N)cc1 + chlorine, ClCl = CC(Cl)(Br)c1ccc(C#N)cc1 + hydrogen chloride, Cl: -25.2
C=Cc1ccc2nc(CC)[nH]c2c1 + hydrogen chloride, Cl = CCc1nc2ccc(C(C)Cl)cc2[nH]1: -14.4
C=Cc1ccc2nc(CC)[nH]c2c1 + hydrogen chloride, Cl = CCc1nc2ccc(CCCl)cc2[nH]1: -12.7
CCC(=O)Nc1cccc(C(C)=O)c1 + hydrogen, [H][H] = CCC(=O)Nc1cccc(C(C)O)c1: -11.9
CCC(=O)Nc1cccc(C(C)=O)c1 + nitric acid, O[N+](=O)[O-] = CCC(=O)Nc1cc(C(C)=O)cc([N+](=O)[O-])c1 + water, O: -29.3